Calculated proton affinities of COC(C)N=[N+]=[N-] (gas phase, 298.15 K, machine-learned potential, ±0.4 kcal/mol):

ion formed	atom	proton affinity (kcal/mol)
C[OH+]C(C)N=[N+]=[N-]	O	189.4